A relaxed molecule: calculated positions (nm); atoms in no particular order

19
C6H11NO
O -0.1324 -0.3092 -0.0093
H -0.2184 -0.1318 -0.0313
C 0.0499 0.0013 -0.0870
C 0.0495 0.2543 -0.0570
H 0.2419 0.1671 0.0095
H -0.1682 -0.1686 0.1988
C -0.1210 -0.1674 0.0026
H 0.1429 0.2400 0.1439
C 0.0255 0.1167 0.0007
C -0.0117 -0.1175 -0.0884
H 0.0825 0.2596 -0.1597
C 0.1448 0.1990 0.0440
H -0.0543 0.1066 0.0722
N -0.1024 -0.1218 0.1380
H -0.0455 -0.3469 0.0070
H 0.0162 -0.1882 -0.1656
H -0.0176 0.3331 -0.0264
H 0.1270 0.0169 -0.1621
H -0.0087 -0.1430 0.1700

Bonds of each atom but hydrogen, with their lengths:
O1: C7 0.1428, H15 0.0961
C3: C9 0.1470, C10 0.1338, H18 0.1088
C4: C9 0.1511, H11 0.1080, C12 0.1495, H17 0.1079
C7: O1 0.1428, H2 0.1091, C10 0.1507, N14 0.1441
C9: C3 0.1470, C4 0.1511, C12 0.1513, H13 0.1076
C10: C3 0.1338, C7 0.1507, H16 0.1083
C12: C4 0.1495, H5 0.1079, H8 0.1080, C9 0.1513
N14: H6 0.1011, C7 0.1441, H19 0.1013

Double bond: C3=C10

SMILES: N[C@H](O)/C=C\C1CC1

Atoms in the order of the SMILES: N14, C7, O1, C10, C3, C9, C4, C12